# Geometry (calculated, gas phase, Å, at the energy minimum)

26
C11H13NO
C -0.793 0.114 0.620
C 2.514 -0.618 -0.856
C 0.102 -1.039 0.982
H -0.454 -2.365 -0.613
C 0.460 -1.926 -0.211
O -0.024 -2.162 2.944
C -0.363 1.421 0.835
H -0.825 3.508 0.650
C 2.847 0.671 -0.875
H 1.003 -0.684 1.484
C -2.868 0.969 -0.275
C -2.056 -0.105 0.066
N -0.643 -1.920 1.938
H 2.154 1.421 -1.235
H 0.612 1.594 1.269
H 1.082 -2.751 0.146
C -1.172 2.498 0.485
C 1.194 -1.159 -1.312
C -2.426 2.273 -0.072
H 0.568 -0.342 -1.673
H -3.058 3.108 -0.341
H 3.230 -1.345 -0.483
H -2.407 -1.116 -0.087
H -3.846 0.790 -0.698
H 1.353 -1.841 -2.150
H 3.817 1.008 -0.538

Structure: C=CCC[C@H](N=O)c1ccccc1

16
C5H9NO
H 2.116 -1.166 0.580
C -0.934 0.859 -0.506
N -0.367 1.414 1.795
C 0.467 0.428 -0.950
H 0.633 0.796 -1.965
H -1.686 0.363 -1.122
H -2.242 0.808 1.208
C 0.646 -1.058 -0.924
C -1.216 0.536 0.955
H 1.219 0.899 -0.315
H 0.024 -1.630 -1.606
O 0.353 0.811 2.555
H -1.022 -0.506 1.207
H -1.053 1.932 -0.656
C 1.489 -1.703 -0.120
H 1.574 -2.780 -0.138

Structure: C=CCCCN=O

26
C9H15NO
C -1.950 1.498 0.433
C 0.330 -0.503 0.897
C -1.117 1.785 -1.893
H -1.567 -0.908 -2.017
H -0.490 -1.213 1.013
H -3.043 -0.091 -1.496
C 4.007 -2.357 1.072
N 0.340 0.385 2.133
H -0.598 1.328 -2.736
H -0.564 2.678 -1.597
H 3.898 -3.435 1.174
H -1.354 2.320 0.832
C 0.191 0.383 -0.343
C -2.049 -0.405 -1.177
C -1.234 0.806 -0.725
H 0.635 -0.149 -1.186
O -0.359 -0.030 3.018
H -2.106 2.096 -2.232
H -2.165 0.807 1.248
H -2.177 -1.131 -0.374
H 0.806 1.270 -0.171
C 1.616 -1.189 0.931
H 4.561 -1.988 1.933
H 4.592 -2.154 0.177
H -2.902 1.906 0.090
C 2.701 -1.712 0.995

Structure: CC#C[C@H](CC(C)(C)C)N=O

14
C5H6ClNO
O -2.421 -1.669 0.951
N -1.381 -1.160 1.265
H 2.931 -0.055 -1.709
H -2.018 0.416 -0.017
H 0.087 0.807 2.172
C -1.110 0.135 0.518
C 0.001 -0.127 -0.386
H 1.809 -0.439 -3.017
C 0.940 -0.369 -1.102
Cl -2.102 1.547 2.612
C -0.722 1.178 1.550
H 2.344 -1.706 -1.913
C 2.067 -0.657 -1.983
H -0.423 2.099 1.061

Structure: CC#C[C@H](CCl)N=O